Relaxed molecules: calculated positions (Å); atoms in the order of the SMILES, hydrogens last

atom,x (Å),y (Å),z (Å)
C1,-0.510,2.874,-1.307
C2,-1.096,2.358,0.009
C3,-2.551,1.930,-0.179
C4,-0.267,1.255,0.585
C5,0.414,1.170,1.779
C6,1.039,-0.103,1.838
C7,0.721,-0.765,0.672
C8,1.075,-2.075,0.188
C9,1.830,-3.093,0.684
C10,1.786,-4.138,-0.293
C11,1.012,-3.681,-1.305
O12,0.567,-2.421,-1.031
N13,-0.071,0.071,-0.075
H14,-0.539,2.098,-2.073
H15,0.525,3.182,-1.179
H16,-1.085,3.723,-1.676
H17,-1.067,3.168,0.739
H18,-3.156,2.765,-0.534
H19,-2.976,1.565,0.754
H20,-2.627,1.131,-0.918
H21,0.453,1.945,2.526
H22,1.650,-0.493,2.634
H23,2.351,-3.096,1.625
H24,2.267,-5.098,-0.245
H25,0.694,-4.097,-2.242
H26,-0.441,-0.173,-0.976

Bonds of each atom but hydrogen, with their lengths:
C1: C2 1.530, H14 1.091, H15 1.087, H16 1.090
C2: C1 1.530, C3 1.528, C4 1.495, H17 1.091
C3: C2 1.528, H18 1.091, H19 1.088, H20 1.091
C4: C2 1.495, C5 1.377, N13 1.370
C5: C4 1.377, C6 1.419, H21 1.077
C6: C5 1.419, C7 1.378, H22 1.077
C7: C6 1.378, C8 1.441, N13 1.373
C8: C7 1.441, C9 1.361, O12 1.365
C9: C8 1.361, C10 1.431, H23 1.076
C10: C9 1.431, C11 1.354, H24 1.075
C11: C10 1.354, O12 1.364, H25 1.073
O12: C8 1.365, C11 1.364
N13: C4 1.370, C7 1.373, H26 1.004

Aromatic bonds: C4:C5, C4:N13, C5:C6, C6:C7, C7:N13, C8:C9, C8:O12, C9:C10, C10:C11, C11:O12

SMILES: CC(C)c1ccc(-c2ccco2)[nH]1

atom,x (Å),y (Å),z (Å)
C1,-2.648,1.068,2.240
C2,-1.314,1.049,2.361
C3,-0.486,0.556,1.274
C4,0.858,0.468,1.203
C5,1.574,-0.064,-0.024
C6,0.665,-0.503,-1.135
C7,0.246,0.401,-2.111
C8,-0.618,0.004,-3.125
C9,-1.076,-1.308,-3.177
C10,-0.664,-2.218,-2.209
C11,0.199,-1.816,-1.195
C12,1.726,0.898,2.328
O13,1.377,1.331,3.400
O14,3.038,0.749,2.030
H15,-3.279,1.433,3.037
H16,-3.135,0.717,1.339
H17,-0.834,1.399,3.260
H18,-1.039,0.220,0.402
H19,2.212,-0.896,0.280
H20,2.253,0.709,-0.389
H21,0.602,1.423,-2.072
H22,-0.930,0.717,-3.875
H23,-1.744,-1.620,-3.966
H24,-1.013,-3.241,-2.244
H25,0.516,-2.526,-0.443
H26,3.515,1.051,2.813

Bonds of each atom but hydrogen, with their lengths:
C1: C2 1.340, H15 1.080, H16 1.083
C2: C1 1.340, C3 1.453, H17 1.078
C3: C2 1.453, C4 1.349, H18 1.086
C4: C3 1.349, C5 1.517, C12 1.485
C5: C4 1.517, C6 1.501, H19 1.092, H20 1.092
C6: C5 1.501, C7 1.395, C11 1.395
C7: C6 1.395, C8 1.390, H21 1.083
C8: C7 1.390, C9 1.391, H22 1.081
C9: C8 1.391, C10 1.391, H23 1.080
C10: C9 1.391, C11 1.391, H24 1.081
C11: C6 1.395, C10 1.391, H25 1.082
C12: C4 1.485, O13 1.208, O14 1.354
O13: C12 1.208
O14: C12 1.354, H26 0.965

Double bonds: C1=C2, C3=C4, C12=O13
Aromatic bonds: C6:C7, C6:C11, C7:C8, C8:C9, C9:C10, C10:C11

C3=C4 Z: C2 and C12 on the same side

SMILES: C=C/C=C(/Cc1ccccc1)C(=O)O

atom,x (Å),y (Å),z (Å)
C1,-1.156,-2.490,-3.016
C2,-0.430,-2.444,-1.902
C3,-0.682,-1.467,-0.805
Cl4,-1.068,-2.386,0.702
C5,0.520,-0.570,-0.555
C6,0.334,0.471,0.545
C7,1.595,1.231,0.790
C8,2.156,1.374,1.991
S9,-0.993,1.616,0.045
C10,-1.242,2.466,1.610
H11,-1.997,-1.825,-3.164
H12,-0.930,-3.193,-3.804
H13,0.405,-3.121,-1.756
H14,-1.570,-0.875,-1.012
H15,1.380,-1.194,-0.299
H16,0.753,-0.065,-1.497
H17,0.014,-0.026,1.463
H18,2.041,1.702,-0.079
H19,1.719,0.917,2.870
H20,3.065,1.943,2.123
H21,-0.322,2.948,1.935
H22,-1.588,1.770,2.372
H23,-2.004,3.221,1.443

Bonds of each atom but hydrogen, with their lengths:
C1: C2 1.330, H11 1.082, H12 1.080
C2: C1 1.330, C3 1.490, H13 1.085
C3: C2 1.490, Cl4 1.807, C5 1.520, H14 1.087
Cl4: C3 1.807
C5: C3 1.520, C6 1.526, H15 1.093, H16 1.094
C6: C5 1.526, C7 1.493, S9 1.823, H17 1.092
C7: C6 1.493, C8 1.333, H18 1.084
C8: C7 1.333, H19 1.083, H20 1.080
S9: C6 1.823, C10 1.798
C10: S9 1.798, H21 1.088, H22 1.088, H23 1.086

Double bonds: C1=C2, C7=C8

C3 [C@@H]: H14, Cl4, C5 clockwise seen from C2
C6 [C@@H]: H17, C7, S9 clockwise seen from C5

SMILES: C=C[C@@H](Cl)C[C@@H](C=C)SC

atom,x (Å),y (Å),z (Å)
C1,-1.206,0.485,-2.529
C2,-1.848,0.339,-1.151
C3,-3.045,-0.610,-1.230
C4,-2.309,1.699,-0.640
C5,-0.831,-0.295,-0.229
O6,-1.131,-0.326,1.168
C7,0.008,0.429,0.736
C8,1.338,-0.081,1.148
C9,1.500,-1.404,1.554
C10,2.751,-1.881,1.923
C11,3.843,-1.024,1.881
Cl12,5.404,-1.609,2.353
C13,3.703,0.298,1.484
C14,2.444,0.764,1.122
H15,-0.342,1.150,-2.490
H16,-1.924,0.900,-3.237
H17,-0.875,-0.481,-2.913
H18,-3.501,-0.731,-0.249
H19,-2.742,-1.593,-1.592
H20,-3.797,-0.214,-1.914
H21,-2.652,1.630,0.392
H22,-3.137,2.060,-1.252
H23,-1.511,2.439,-0.696
H24,-0.423,-1.237,-0.595
H25,-0.122,1.503,0.816
H26,0.635,-2.051,1.602
H27,2.882,-2.903,2.248
H28,4.564,0.950,1.468
H29,2.326,1.796,0.821

Bonds of each atom but hydrogen, with their lengths:
C1: C2 1.527, H15 1.091, H16 1.090, H17 1.091
C2: C1 1.527, C3 1.530, C4 1.524, C5 1.512
C3: C2 1.530, H18 1.089, H19 1.090, H20 1.091
C4: C2 1.524, H21 1.090, H22 1.091, H23 1.090
C5: C2 1.512, O6 1.429, C7 1.469, H24 1.090
O6: C5 1.429, C7 1.433
C7: C5 1.469, O6 1.433, C8 1.483, H25 1.085
C8: C7 1.483, C9 1.393, C14 1.392
C9: C8 1.393, C10 1.389, H26 1.081
C10: C9 1.389, C11 1.389, H27 1.080
C11: C10 1.389, Cl12 1.733, C13 1.387
Cl12: C11 1.733
C13: C11 1.387, C14 1.390, H28 1.080
C14: C8 1.392, C13 1.390, H29 1.081

Aromatic bonds: C8:C9, C8:C14, C9:C10, C10:C11, C11:C13, C13:C14

SMILES: CC(C)(C)[C@@H]1O[C@H]1c1ccc(Cl)cc1